**Calculated tautomers (isolated molecules, 298.15 K, machine-learned potential, ±1.7 kJ/mol)**

| tautomer A | tautomer B | ΔH (A to B) (kJ/mol) | ΔG (A to B) (kJ/mol) | B at equilibrium (%) |
| --- | --- | --- | --- | --- |
| CS(=O)C(O)=C(O)CO | CS(=O)C(O)C(=O)CO | -44 | -40 | >99 |
| CS(=O)C(O)C(O)C=O | CS(=O)C(O)C(=O)CO | -16 | -15 | >99 |
| CS(=O)C(O)C(O)=CO | CS(=O)C(O)C(=O)CO | -33 | -33 | >99 |
| CS(=O)C(=O)C(O)CO | CS(=O)C(O)C(=O)CO | -24 | -22 | >99 |
| N#CCC(O)C(O)=CO | N#CCC(O)C(=O)CO | -32 | -32 | >99 |
| N#CCC(=O)C(O)CO | N#CCC(O)C(=O)CO | 3 | 2 | 27 |
| N#CCC(O)C(O)C=O | N#CCC(O)C(=O)CO | -1 | -3 | 75 |
| N#CCC(O)=C(O)CO | N#CCC(O)C(=O)CO | -37 | -37 | >99 |
| NC(=O)C(O)C(O)=CO | NC(=O)C(O)C(=O)CO | -42 | -39 | >99 |
| NC(O)C(=O)C(O)=CO | NC(=O)C(O)C(=O)CO | -83 | -81 | >99 |
| N=C(O)C(O)=C(O)CO | NC(=O)C(O)C(=O)CO | -74 | -75 | >99 |
| NC(O)C(=O)C(=O)CO | NC(=O)C(O)C(=O)CO | -103 | -96 | >99 |
| NC(O)C(O)C=O | NC(O)C(=O)CO | -5 | -5 | 87 |
| NC(O)=C(O)CO | NC(O)C(=O)CO | -39 | -37 | >99 |
| N=C(O)C(O)CO | NC(O)C(=O)CO | 11 | 9 | 2 |
| NC(=O)C(O)CO | NC(O)C(=O)CO | 64 | 64 | <1 |
| NCC(=O)C(O)CO | NCC(O)C(=O)CO | 0 | 2 | 30 |
| NC=C(O)C(O)CO | NCC(O)C(=O)CO | -33 | -32 | >99 |
| NCC(O)C(O)C=O | NCC(O)C(=O)CO | -8 | -9 | 98 |
| NCC(O)C(O)=CO | NCC(O)C(=O)CO | -39 | -41 | >99 |
| OC=C(O)C(O)C1CC1 | O=C(CO)C(O)C1CC1 | -37 | -37 | >99 |
| OCC(O)=C(O)C1CC1 | O=C(CO)C(O)C1CC1 | -42 | -42 | >99 |
| O=C(C(O)CO)C1CC1 | O=C(CO)C(O)C1CC1 | 18 | 17 | <1 |
| OCC(O)C(O)=C1CC1 | O=C(CO)C(O)C1CC1 | -87 | -87 | >99 |